Bonds broken and formed (calculated, isolated molecules, 298.15 K, bond dissociation enthalpies in kJ/mol, ±2 kJ/mol):

OC(CC1CO1)C(O)C1CC1 + water, O → hydroxymethyloxirane, OCC1CO1 + OCC(O)C1CC1; broken C-C in OC(CC1CO1)C(O)C1CC1 359, O-H in water, O 496; formed C-O in hydroxymethyloxirane, OCC1CO1 389, C-H in OCC(O)C1CC1 399; ΔH 855 - 788 = 67 kJ/mol

OC(CS)C(O)OC(F)(F)F + ammonia, N → NCS + OCC(O)OC(F)(F)F; broken C-C in OC(CS)C(O)OC(F)(F)F 345, N-H in ammonia, N 449; formed C-N in NCS 339, C-H in OCC(O)OC(F)(F)F 406; ΔH 794 - 745 = 49 kJ/mol